**Bond dissociation enthalpies (computed, isolated molecules, 298.15 K, ±0.5 kcal/mol)**

CN(C)CNC(=O)CS:

bond	radicals formed	bond dissociation enthalpy (kcal/mol)
N-H	CN(C)C[N]C(=O)CS + hydrogen atom ([H])	108.6
C-N	CN(C)C[NH] + O=[C]CS	98.7
C-H	CN(C)[CH]NC(=O)CS + hydrogen atom ([H])	94.9
C-H	[CH2]N(C)CNC(=O)CS + hydrogen atom ([H])	94.6
C-N	[CH2]N(C)C + [NH]C(=O)CS	92.3
C-H	CN(C)CNC(=O)[CH]S + hydrogen atom ([H])	89.0
S-H	CN(C)CNC(=O)C[S] + hydrogen atom ([H])	87.0
C-C	CN(C)CN[C]=O + [CH2]S	81.5
C-N	methyl radical ([CH3]) + C[N]CNC(=O)CS	81.2
C-N	C[N]C + [CH2]NC(=O)CS	75.8
C-S	[CH2]C(=O)NCN(C)C + sulfanyl radical ([SH])	71.9

CC1CCCC1CN:

bond	radicals formed	bond dissociation enthalpy (kcal/mol)
C-H	[CH2]C1CCCC1CN + hydrogen atom ([H])	101.1
N-H	CC1CCCC1C[NH] + hydrogen atom ([H])	99.4
C-H	CC1[CH]CCC1CN + hydrogen atom ([H])	96.5
C-H	CC1CC[CH]C1CN + hydrogen atom ([H])	96.3
C-H	CC1C[CH]CC1CN + hydrogen atom ([H])	96.2
C-H	CC1CCC[C]1CN + hydrogen atom ([H])	96.1
C-H	C[C]1CCCC1CN + hydrogen atom ([H])	95.0
C-H	CC1CCCC1[CH]N + hydrogen atom ([H])	92.1
C-C	methyl radical ([CH3]) + NCC1[CH]CCC1	86.6
C-N	[CH2]C1CCCC1C + amino radical ([NH2])	85.0
C-C	CC1[CH]CCC1 + [CH2]N	79.1

CCNC(N)=O:

bond	radicals formed	bond dissociation enthalpy (kcal/mol)
N-H	CCNC([NH])=O + hydrogen atom ([H])	107.2
N-H	CC[N]C(N)=O + hydrogen atom ([H])	102.9
C-H	[CH2]CNC(N)=O + hydrogen atom ([H])	102.2
C-N	CCN[C]=O + amino radical ([NH2])	96.6
C-N	CC[NH] + N[C]=O	94.2
C-H	C[CH]NC(N)=O + hydrogen atom ([H])	93.1
C-N	ethyl radical ([CH2]C) + [NH]C(N)=O	91.4
C-C	methyl radical ([CH3]) + [CH2]NC(N)=O	83.9